Electron affinities of radicals (calculated, gas phase, 298.15 K, machine-learned potential, ±0.5 kcal/mol):

radical,anion,electron affinity (kcal/mol)
O=C([N]CCO)OCS,O=C([N-]CCO)OCS,75.6
[O]CCNC(=O)OCS,O=C(NCC[O-])OCS,60.1
O=C(NCCO)OC[S],O=C(NCCO)OC[S-],61.4
O=C([N]CCl)OCO,O=C([N-]CCl)OCO,82.9